## Electron affinities of radicals (calculated, isolated molecules, 298.15 K, ±2 kJ/mol)

| radical | anion | electron affinity (kJ/mol) |
| --- | --- | --- |
| [CH2]C(=O)NC(C=C)OC(C)=O | C=CC(NC([CH2-])=O)OC(C)=O | 185.3 |
| [CH2]C(=O)NC(C=C)OC(=O)Cc1ccco1 | C=CC(NC([CH2-])=O)OC(=O)Cc1ccco1 | 190.1 |
| C=CC(NC(C)=O)OC(=O)[CH]c1ccco1 | C=CC(NC(C)=O)OC(=O)[CH-]c1ccco1 | 194.5 |
| [CH2]C(=O)NC(C=C)OC(=O)CC#CC | C=CC(NC([CH2-])=O)OC(=O)CC#CC | 198.1 |
| [CH2]C(=O)OC(F)C=C | C=CC(F)OC([CH2-])=O | 210.0 |
| C=CC(NC(C)=O)OC(=O)[CH]C#CC | C=CC(NC(C)=O)OC(=O)[CH-]C#CC | 213.6 |
| [CH2]C(=O)OC(C=C)NC(C)=O | C=CC(NC(C)=O)OC([CH2-])=O | 221.7 |
| C=CC(N)OC(=O)[CH]C(F)F | C=CC(N)OC(=O)[CH-]C(F)F | 267.6 |
| C=CC(F)OC(=O)[CH]c1ccncc1 | C=CC(F)OC(=O)[CH-]c1ccncc1 | 268.4 |
| C=CC([N]C(C)=O)OC(C)=O | C=CC([N-]C(C)=O)OC(C)=O | 312.9 |
| C=CC([N]C(C)=O)OC(=O)CC#CC | C=CC([N-]C(C)=O)OC(=O)CC#CC | 316.0 |
| C=CC([N]C(C)=O)OC(=O)Cc1ccco1 | C=CC([N-]C(C)=O)OC(=O)Cc1ccco1 | 333.7 |